**Tautomers, calculated (gas phase, 298.15 K, from a machine-learned potential, ±1.5 kJ/mol)**

tautomer A,tautomer B,ΔH (A to B) (kJ/mol),ΔG (A to B) (kJ/mol),B at equilibrium (%)
S=CC=C1C=CC=CN1,SC=Cc1ccccn1,-5,-8,96
S=CCc1ccccn1,SC=Cc1ccccn1,-24,-21,>99
C#CCCC(C)=O,C#CCCC(=C)O,50,54,<1
C#CCC=C(C)O,C#CCCC(=C)O,7,6,9
C=CC(CCl)N=CC,C=CNC(C=C)CCl,23,27,<1